Reaction energies (computed, isolated molecules, 298.15 K, ±0.5 kcal/mol)

reaction                                                                  type                                heat of reaction (kcal/mol)
FN1CCCO1 + chlorine (ClCl) = FN1CC(Cl)CO1 + hydrogen chloride (Cl)        chlorination of a saturated carbon  -27.1
FN1CCCO1 + chlorine (ClCl) = FN1OCCC1Cl + hydrogen chloride (Cl)          chlorination of a saturated carbon  -27.6
N#CCN1CCCO1 + methane (C) = acetonitrile (CC#N) + CN1CCCO1                exchange of groups with methane     -0.5
N#CCN1CCCO1 + chlorine (ClCl) = N#CCN1CCC(Cl)O1 + hydrogen chloride (Cl)  chlorination of a saturated carbon  -33.2
N#CN1CCCO1 + chlorine (ClCl) = N#CN1OCCC1Cl + hydrogen chloride (Cl)      chlorination of a saturated carbon  -29.7
N#CN1CCCO1 + water (O) = NC(=O)N1CCCO1                                    addition of water to the C≡N bond   -37.7
NN1CCCO1 + chlorine (ClCl) = NN1CCC(Cl)O1 + hydrogen chloride (Cl)        chlorination of a saturated carbon  -34.3
NN1CCCO1 + chlorine (ClCl) = NN1OCCC1Cl + hydrogen chloride (Cl)          chlorination of a saturated carbon  -32.1